Reaction thermochemistry, computed (gas phase, 298.15 K, ±0.8 kcal/mol):

reaction: reaction enthalpy (kcal/mol)
CCc1ccc2ccc(S(C)(=O)=O)nc2c1 + ClCl (chlorine) → CC(Cl)c1ccc2ccc(S(C)(=O)=O)nc2c1 + Cl (hydrogen chloride): -29.7
CCc1ccc2ccc(S(C)(=O)=O)nc2c1 + ClCl (chlorine) → CCc1ccc2ccc(S(C)(=O)=O)nc2c1Cl + Cl (hydrogen chloride): -27.8
CCc1ccc2ccc(S(C)(=O)=O)nc2c1 + ClCl (chlorine) → CCc1ccc2c(Cl)cc(S(C)(=O)=O)nc2c1 + Cl (hydrogen chloride): -28.7
CCc1ccc2ccc(S(C)(=O)=O)nc2c1 + O[N+](=O)[O-] (nitric acid) → CCc1cc([N+](=O)[O-])c2ccc(S(C)(=O)=O)nc2c1 + O (water): -25.6
CCc1ccc2ccc(S(C)(=O)=O)nc2c1 + C (methane) → CC (ethane) + Cc1ccc2ccc(S(C)(=O)=O)nc2c1: 2.5
CCc1ccc2ccc(S(C)(=O)=O)nc2c1 + O[N+](=O)[O-] (nitric acid) → CCc1ccc2ccc(S(C)(=O)=O)nc2c1[N+](=O)[O-] + O (water): -24.7
CCc1ccc2ccc(S(C)(=O)=O)nc2c1 + ClCl (chlorine) → CCc1ccc2ccc(S(=O)(=O)CCl)nc2c1 + Cl (hydrogen chloride): -23.3
CC(C)(C)COS(=O)(=O)c1ccccc1 + O (water) → CC(C)(C)CO + O=S(=O)(O)c1ccccc1: 6.7
CC(C)(C)COS(=O)(=O)c1ccccc1 + ClCl (chlorine) → CC(C)(CCl)COS(=O)(=O)c1ccccc1 + Cl (hydrogen chloride): -29.5
CC(C)(C)COS(=O)(=O)c1ccccc1 + ClCl (chlorine) → CC(C)(C)COS(=O)(=O)c1cccc(Cl)c1 + Cl (hydrogen chloride): -28.4
CC(C)(C)COS(=O)(=O)c1ccccc1 + ClCl (chlorine) → CC(C)(C)COS(=O)(=O)c1ccccc1Cl + Cl (hydrogen chloride): -25.6
CC(C)(C)COS(=O)(=O)c1ccccc1 + O[N+](=O)[O-] (nitric acid) → CC(C)(C)COS(=O)(=O)c1ccc([N+](=O)[O-])cc1 + O (water): -28.2
CC(C)(C)COS(=O)(=O)c1ccccc1 + ClCl (chlorine) → CC(C)(C)C(Cl)OS(=O)(=O)c1ccccc1 + Cl (hydrogen chloride): -30.0
CC(C)(C)COS(=O)(=O)c1ccccc1 + O[N+](=O)[O-] (nitric acid) → CC(C)(C)COS(=O)(=O)c1cccc([N+](=O)[O-])c1 + O (water): -28.1
CC(C)(C)COS(=O)(=O)c1ccccc1 + C (methane) → CC (ethane) + CC(C)COS(=O)(=O)c1ccccc1: 5.5
C=CN1CCN(Br)CC1 + C=CC=C (1,3-butadiene) → BrN1CCN(C2CC=CCC2)CC1: -34.3
C=CN1CCN(Br)CC1 + ClCl (chlorine) → C=CN1CCN(Br)C(Cl)C1 + Cl (hydrogen chloride): -31.1
C=CN1CCN(Br)CC1 + Cl (hydrogen chloride) → ClCCN1CCN(Br)CC1: -9.3
C=CN1CCN(Br)CC1 + O (water) → CC(O)N1CCN(Br)CC1: -11.6
C=CN1CCN(Br)CC1 + O (water) → OCCN1CCN(Br)CC1: -5.7
C=CN1CCN(Br)CC1 + ClCl (chlorine) → C=CN1CCN(Br)CC1Cl + Cl (hydrogen chloride): -32.4
C=CN1CCN(Br)CC1 + [H][H] (hydrogen) → CCN1CCN(Br)CC1: -25.7
C=CN1CCN(Br)CC1 + BrBr (bromine) → BrCC(Br)N1CCN(Br)CC1: -29.9
C#CC1CC(C(N)=O)C(=O)O1 + C (methane) → C#CC1CC(C)C(=O)O1 + NC=O (formamide): 9.4
C#CC1CC(C(N)=O)C(=O)O1 + [H][H] (hydrogen) → C=CC1CC(C(N)=O)C(=O)O1: -44.0
C#CC1CC(C(N)=O)C(=O)O1 + C (methane) → C#C (acetylene) + CC1CC(C(N)=O)C(=O)O1: 1.3
C#CC1CC(C(N)=O)C(=O)O1 + ClCl (chlorine) → C#CC1CC(Cl)(C(N)=O)C(=O)O1 + Cl (hydrogen chloride): -24.2
C#CC1CC(C(N)=O)C(=O)O1 + O (water) → C#CC1CC(C(=O)O)C(=O)O1 + N (ammonia): 4.5
C#CC1CC(C(N)=O)C(=O)O1 + ClCl (chlorine) → C#CC1OC(=O)C(C(N)=O)C1Cl + Cl (hydrogen chloride): -26.4